## Proton affinities (calculated, gas phase, 298.15 K, from a machine-learned potential, ±0.03 eV)

### C#CC1(N(C)c2ccnnc2)CCSC1

{"ion_formed": "C#CC1(N(C)c2cc[nH+]nc2)CCSC1", "atom": "N", "proton_affinity_ev": 10.329}
{"ion_formed": "C#CC1(N(C)c2ccn[nH+]c2)CCSC1", "atom": "N", "proton_affinity_ev": 10.026}
{"ion_formed": "C#CC1([NH+](C)c2ccnnc2)CCSC1", "atom": "N", "proton_affinity_ev": 9.471}
{"ion_formed": "C#CC1(N(C)c2ccnnc2)CC[SH+]C1", "atom": "S", "proton_affinity_ev": 8.715}

### C#CC1(N(C)c2nnc[nH]2)CC1F

{"ion_formed": "C#CC1(N(C)c2[nH]cn[nH+]2)CC1F", "atom": "N", "proton_affinity_ev": 10.069}
{"ion_formed": "C#CC1(N(C)c2n[nH+]c[nH]2)CC1F", "atom": "N", "proton_affinity_ev": 10.014}
{"ion_formed": "C#CC1([NH+](C)c2nnc[nH]2)CC1F", "atom": "N", "proton_affinity_ev": 8.984}